# Computed proton affinities (gas phase, 298.15 K, ±0.02 eV)

## N#CCCC(=O)C=CS

| ion formed | atom | proton affinity (eV) |
| --- | --- | --- |
| N#CCCC(=[OH+])C=CS | O | 8.815 |
| [NH+]#CCCC(=O)C=CS | N | 8.269 |

## CC(=O)CC1C=CC(C)C=C1

| ion formed | atom | proton affinity (eV) |
| --- | --- | --- |
| CC(=[OH+])CC1C=CC(C)C=C1 | O | 9.047 |

## COC(=O)C1(C)CC(N)(OC)C(CO)CS1

| ion formed | atom | proton affinity (eV) |
| --- | --- | --- |
| COC(=O)C1(C)CC([NH3+])(OC)C(CO)CS1 | N | 10.352 |
| COC(=O)C1(C)CC(N)(OC)C(CO)C[SH+]1 | S | 9.270 |